Electron affinities of radicals (computed, gas phase, 298.15 K, from a machine-learned potential, ±1.8 kJ/mol)

| radical | anion | electron affinity (kJ/mol) |
| --- | --- | --- |
| [O]c1nc(F)cs1 | [O-]c1nc(F)cs1 | 273 |
| C=C[CH]C(=O)NO | C=C[CH-]C(=O)NO | 192 |
| C=CCC(=O)[N]O | C=CCC(=O)[N-]O | 242 |
| C=CCC(=O)N[O] | C=CCC(=O)N[O-] | 168 |
| O=C([CH]c1ccc(Cl)cc1)NCOC(F)(F)F | O=C([CH-]c1ccc(Cl)cc1)NCOC(F)(F)F | 220 |
| O=C(Cc1ccc(Cl)cc1)[N]COC(F)(F)F | O=C(Cc1ccc(Cl)cc1)[N-]COC(F)(F)F | 350 |